Distorted molecules: computed positions (Å) and forces (eV/Å, ±0.009); atoms in the order of the SMILES, hydrogens last

O[C@H](S)/C=C\[SiH3]

Energy above the relaxed shape: 2.542 eV

14
positions, forces
O -1.103 -1.000 -0.227 -2.088 -0.397 0.863
C -0.274 -0.661 -1.274 1.575 -0.094 -1.325
S 0.836 -1.990 -1.539 3.040 -0.674 1.738
C 0.429 0.715 -1.090 -0.837 -5.843 -9.507
C 0.460 1.161 0.011 -0.272 9.148 13.449
Si -0.359 0.757 1.710 3.543 -0.472 -0.111
H -1.423 -1.961 -0.148 1.302 2.209 -0.904
H -0.579 -0.705 -2.306 -1.915 0.572 -0.350
H 1.612 -1.718 -0.358 -0.896 -0.646 -1.602
H 0.945 1.223 -1.897 -0.431 -0.564 -0.559
H 0.779 2.335 0.208 0.042 -2.823 -0.967
H -1.698 0.857 1.753 -3.194 0.295 -0.161
H 0.106 1.608 2.911 0.048 -0.233 -1.108
H 0.072 -0.596 1.988 0.082 -0.478 0.542

C/C(=N/O)[S@](C)=O

Energy above the relaxed shape: 6.714 eV

14
positions, forces
C 0.228 1.898 0.279 -6.407 -2.074 0.194
C 0.480 0.486 -0.431 -5.449 4.553 -4.559
N -0.214 0.468 -1.580 2.458 -2.094 0.191
O -0.049 -0.904 -2.270 5.655 -3.276 44.363
S 1.123 -0.730 0.487 -0.358 -4.494 -2.831
C -0.408 -1.574 0.883 -2.500 1.052 -1.842
O 1.415 0.023 1.618 2.519 2.444 5.917
H -0.576 1.814 1.246 2.607 -0.426 -2.207
H 1.087 2.306 0.609 2.689 1.558 0.973
H -0.489 2.561 -0.333 1.910 -1.025 0.175
H -0.135 -0.838 -2.943 -5.816 5.377 -41.997
H -1.147 -1.022 1.479 0.702 0.761 -0.153
H -1.027 -1.968 0.042 1.117 0.092 0.262
H -0.083 -2.310 1.506 0.874 -2.449 1.512

CC(=O)N/C=C/C(=O)CC1CC1

Energy above the relaxed shape: 0.526 eV

25
positions, forces
C 1.401 -2.262 3.807 -0.025 0.006 -0.001
C 1.155 -1.888 2.370 -0.049 0.018 0.032
O 1.929 -2.154 1.477 0.032 -0.011 -0.032
N -0.017 -1.195 2.136 0.016 -0.008 0.013
C -0.370 -0.755 0.875 0.003 0.002 0.000
C -1.497 -0.078 0.610 0.032 -0.010 0.000
C -1.870 0.382 -0.735 -0.162 0.058 -0.249
O -2.935 0.950 -0.906 -0.021 0.014 0.079
C -0.908 0.188 -1.889 -1.729 0.431 -2.818
C 0.201 1.215 -1.851 -0.197 0.008 -0.241
C -0.113 2.618 -2.282 -0.018 0.007 -0.024
C 0.751 1.739 -3.146 0.018 0.011 -0.006
H 2.190 -1.621 4.198 0.008 0.011 0.010
H 1.756 -3.287 3.841 0.007 -0.018 0.001
H 0.518 -2.158 4.433 0.014 0.000 -0.013
H -0.629 -1.000 2.908 0.006 -0.003 -0.010
H 0.358 -1.015 0.121 -0.004 -0.003 0.011
H -2.207 0.162 1.392 0.006 -0.001 -0.018
H -1.606 0.343 -2.983 2.094 -0.481 3.308
H -0.492 -0.822 -1.890 -0.088 0.006 -0.150
H 0.908 1.112 -1.040 0.008 -0.040 0.040
H 0.359 3.432 -1.756 0.020 0.019 0.017
H -1.124 2.811 -2.611 0.017 -0.017 0.017
H 0.321 1.354 -4.059 -0.006 -0.011 0.024
H 1.805 1.958 -3.198 0.017 0.012 0.010

Nc1cc(C(F)(F)F)n[nH]1

Energy above the relaxed shape: 4.537 eV

14
positions, forces
N 0.818 -2.504 -0.060 3.200 2.044 -16.439
C 0.282 -1.387 0.012 -0.459 11.864 -0.752
C 0.799 -0.022 -0.207 -5.128 -3.254 1.572
C -0.325 0.821 -0.040 5.200 -0.468 -1.201
C -0.312 2.266 -0.186 -0.881 -1.719 6.246
F 0.777 2.752 -0.509 5.175 1.574 -2.318
F -1.237 2.720 -0.829 -5.309 2.075 -5.752
F -0.583 2.841 1.028 0.434 -0.173 2.059
N -1.314 0.179 0.306 -6.535 -1.989 1.747
N -0.978 -1.097 0.299 -3.452 -3.703 1.412
H 0.917 -2.946 0.605 2.048 -10.222 14.893
H 1.675 -2.545 -0.690 -1.830 0.033 1.316
H 1.500 0.552 -0.531 5.835 1.641 -2.086
H -1.699 -1.865 0.572 1.701 2.300 -0.699